## Computed acidities (isolated molecules, 298.15 K, from a machine-learned potential, ±0.5 kcal/mol)

### CC(=O)C(=O)CC1CC1

{"ion_formed": "CC(=O)C(=O)[CH-]C1CC1", "atom": "C", "deprotonation_enthalpy_kcal_per_mol": 351.7}
{"ion_formed": "[CH2-]C(=O)C(=O)CC1CC1", "atom": "C", "deprotonation_enthalpy_kcal_per_mol": 354.3}

### CC(=O)C(=O)CCN

{"ion_formed": "CC(=O)C(=O)[CH-]CN", "atom": "C", "deprotonation_enthalpy_kcal_per_mol": 349.8}
{"ion_formed": "[CH2-]C(=O)C(=O)CCN", "atom": "C", "deprotonation_enthalpy_kcal_per_mol": 352.4}